Geometry, calculated (gas phase, Å, at the energy minimum)

24
C10H12O2
C 1.484 4.013 1.854
H 2.458 3.182 -0.418
C -1.549 -3.964 -0.247
C 0.826 3.302 0.939
H -0.212 3.041 1.108
C -1.720 -5.399 -0.062
H 2.022 0.968 -1.306
C 1.434 2.814 -0.339
H 0.871 3.210 -1.185
H 0.815 -1.342 -0.163
C 1.445 1.292 -0.435
H -2.101 0.244 -0.942
O -0.907 1.389 -0.860
H 1.931 0.849 0.436
C -0.050 -0.749 -0.413
C -1.258 -1.364 -0.562
H 2.519 4.294 1.709
H -2.533 -5.769 -0.684
O -2.371 -0.707 -0.867
C 0.071 0.681 -0.582
H 1.003 4.340 2.764
H -0.809 -5.931 -0.330
C -1.416 -2.773 -0.394
H -1.953 -5.621 0.977

Structure: C=CCCC(=O)/C=C(\O)C#CC

22
C9H9BO3
C -2.953 1.395 1.016
O 0.091 -0.296 1.978
H -3.244 2.837 -0.555
C -2.051 0.570 1.666
H 1.947 -0.859 2.457
B 2.174 -2.308 -2.003
H -3.983 1.417 1.342
H -0.880 2.761 -1.280
H 1.875 0.687 1.609
C 1.465 -0.326 1.641
O 3.431 -2.588 -2.423
C 1.736 -1.014 0.379
C -2.539 2.194 -0.049
C 1.970 -1.586 -0.664
C -1.214 2.152 -0.453
H 3.426 -3.041 -3.270
H -2.353 -0.054 2.495
C -0.718 0.538 1.257
C -0.293 1.324 0.191
O 1.114 -2.671 -2.780
H 0.728 1.296 -0.158
H 0.272 -2.426 -2.396

Structure: OB(O)C#CCOc1ccccc1

29
C13H13ClO2
H -0.600 0.202 -2.533
H 1.821 0.483 -2.349
H -1.231 -2.716 -0.592
O 0.934 0.415 1.656
H 1.576 2.430 -0.046
C 3.225 1.108 -0.302
H -3.888 0.425 2.139
C 1.756 1.413 -0.405
H -3.367 -3.454 0.418
C -1.812 -2.021 -0.001
C 0.891 0.484 0.453
C -3.747 -1.552 1.326
Cl -5.238 -2.066 2.042
C -3.304 -0.252 1.532
H 3.245 0.243 1.720
C -3.011 -2.445 0.563
C -0.206 0.691 -1.645
H -1.756 1.162 1.138
H 0.498 -1.144 -0.799
H 4.907 0.645 1.031
H 3.854 1.711 -0.949
H 1.247 2.149 -2.411
O 3.556 -0.284 -0.322
C 1.215 1.229 -1.831
C -1.346 -0.722 0.184
C 3.852 0.483 0.858
C -0.071 -0.271 -0.458
H -0.892 1.499 -1.376
C -2.107 0.154 0.960

Structure: O=C1[C@@H](c2ccc(Cl)cc2)CC[C@@H]1[C@H]1CO1